Bonds broken and formed (calculated, gas phase, 298.15 K, bond dissociation enthalpies in kJ/mol, ±3 kJ/mol)

COC(CC(C)=O)=NCc1ccc(C#N)cc1 + [H][H] -> COC(=N)CC(C)=O + Cc1ccc(C#N)cc1; broken N-C in COC(CC(C)=O)=NCc1ccc(C#N)cc1 289.7, H-H in [H][H] 435.4; formed N-H in COC(=N)CC(C)=O 412.6, C-H in Cc1ccc(C#N)cc1 373.2; ΔH 725.1 - 785.8 = -60.7 kJ/mol

COC(CC(F)(F)F)=NCCC#N + [H][H] -> CC#N + CN=C(CC(F)(F)F)OC; broken C-C in COC(CC(F)(F)F)=NCCC#N 309.1, H-H in [H][H] 435.4; formed C-H in CC#N 403.1, C-H in CN=C(CC(F)(F)F)OC 374.5; ΔH 744.5 - 777.6 = -33.1 kJ/mol